## Tautomeric equilibria, calculated (gas phase, 298.15 K, ±0.02 eV)

tautomer A            tautomer B               ΔH (A to B) (eV)  ΔG (A to B) (eV)
CC(O)C(=O)OCF         C=C(O)C(O)OCF            0.991             0.999
CC(O)C(=O)OCF         CC(=O)C(O)OCF            0.413             0.398
CC(O)C(=O)OCF         CC(O)=C(O)OCF            1.020             1.014
CC(=O)Nc1cc(Cl)cnn1   C=C(O)N=c1cc(Cl)cn[nH]1  1.224             1.261
CC(=O)Nc1cc(Cl)cnn1   C=C(O)Nc1cc(Cl)cnn1      0.966             1.005
CC(=O)Nc1cc(Cl)cnn1   CC(=O)N=c1cc(Cl)cn[nH]1  0.196             0.221
CC(=O)Nc1cc(Cl)cnn1   CC(O)=Nc1cc(Cl)cnn1      0.229             0.270
COC(=O)CC(=O)C=CCC=O  COC(=O)C=C(O)CC=CC=O     -0.162            -0.126
COC(=O)CC(=O)C=CCC=O  COC(=O)C=C(O)C=CCC=O     -0.134            -0.105
COC(=O)CC(=O)C=CCC=O  COC(=O)C=C(O)C=CC=CO     -0.028            0.018